## Reaction enthalpies from bond strengths, computed (gas phase, 298.15 K, bond dissociation enthalpies in kJ/mol, ±2 kJ/mol)

O=[N+]([O-])CCCC(F)(F)F + hydrogen chloride (Cl) → O=[N+]([O-])CCC(Cl)C(F)(F)F + hydrogen ([H][H]): ΔH 81.6 kJ/mol
  broken: C-H in O=[N+]([O-])CCCC(F)(F)F 428.0, Cl-H in hydrogen chloride (Cl) 431.1
  formed: C-Cl in O=[N+]([O-])CCC(Cl)C(F)(F)F 342.1, H-H in hydrogen ([H][H]) 435.4